Calculated conformers (isolated molecules, atoms numbered as in the SMILES, hydrogens last, from a machine-learned potential, ±0.4 kJ/mol)

NN[C@@H]1CCCC[C@@H]1O

{"conformer": "1", "shape": "H10-N1-N2-C3 86°; N1-N2-C3-C4 -64°; C7-C8-O9-H23 -160°; N2 on C3 equatorial; O9 on C8 axial", "relative_energy_kj_per_mol": 0.00}
{"conformer": "2", "shape": "H10-N1-N2-C3 -87°; N1-N2-C3-C4 -61°; C7-C8-O9-H23 -156°; N2 on C3 equatorial; O9 on C8 axial", "relative_energy_kj_per_mol": 3.90}
{"conformer": "3", "shape": "H10-N1-N2-C3 -91°; N1-N2-C3-C4 179°; C7-C8-O9-H23 57°; N2 on C3 equatorial; O9 on C8 axial", "relative_energy_kj_per_mol": 4.87}
{"conformer": "4", "shape": "H10-N1-N2-C3 -86°; N1-N2-C3-C4 -73°; C7-C8-O9-H23 50°; N2 on C3 axial; O9 on C8 equatorial", "relative_energy_kj_per_mol": 6.20}
{"conformer": "5", "shape": "H10-N1-N2-C3 91°; N1-N2-C3-C4 -179°; C7-C8-O9-H23 169°; N2 on C3 equatorial; O9 on C8 axial", "relative_energy_kj_per_mol": 11.33}

NN[C@@H]1CCCC[C@@H]2CCC[C@@]21Cc1cnccn1

{"conformer": "1", "shape": "H20-N1-N2-C3 -151°; N1-N2-C3-C4 -64°; C11-C12-C13-C14 49°; C12-C13-C14-C15 98°", "relative_energy_kj_per_mol": 0.00}
{"conformer": "2", "shape": "H20-N1-N2-C3 158°; N1-N2-C3-C4 -71°; C11-C12-C13-C14 -172°; C12-C13-C14-C15 -93°", "relative_energy_kj_per_mol": 2.57}
{"conformer": "3", "shape": "H20-N1-N2-C3 -81°; N1-N2-C3-C4 -65°; C11-C12-C13-C14 -59°; C12-C13-C14-C15 -92°", "relative_energy_kj_per_mol": 7.90}
{"conformer": "4", "shape": "H20-N1-N2-C3 -153°; N1-N2-C3-C4 64°; C11-C12-C13-C14 51°; C12-C13-C14-C15 -93°", "relative_energy_kj_per_mol": 12.40}
{"conformer": "5", "shape": "H20-N1-N2-C3 158°; N1-N2-C3-C4 53°; C11-C12-C13-C14 177°; C12-C13-C14-C15 96°", "relative_energy_kj_per_mol": 13.25}

NN[C@@H]1CCCC[C@@H]2CCC[C@]21Cc1cnccn1

{"conformer": "1", "shape": "H20-N1-N2-C3 88°; N1-N2-C3-C4 -69°; C11-C12-C13-C14 -42°; C12-C13-C14-C15 93°", "relative_energy_kj_per_mol": 0.00}
{"conformer": "2", "shape": "H20-N1-N2-C3 32°; N1-N2-C3-C4 -73°; C11-C12-C13-C14 59°; C12-C13-C14-C15 -90°; hydrogen bond N2-H···N19 2.23 Å", "relative_energy_kj_per_mol": 1.51}
{"conformer": "3", "shape": "H20-N1-N2-C3 30°; N1-N2-C3-C4 -141°; C11-C12-C13-C14 -42°; C12-C13-C14-C15 93°", "relative_energy_kj_per_mol": 4.22}
{"conformer": "4", "shape": "H20-N1-N2-C3 28°; N1-N2-C3-C4 -145°; C11-C12-C13-C14 64°; C12-C13-C14-C15 110°", "relative_energy_kj_per_mol": 6.49}
{"conformer": "5", "shape": "H20-N1-N2-C3 86°; N1-N2-C3-C4 -64°; C11-C12-C13-C14 -40°; C12-C13-C14-C15 91°", "relative_energy_kj_per_mol": 7.64}

NN[C@@H]1CCCC[C@H]2CCC[C@@]21Cc1cnccn1

{"conformer": "1", "shape": "H20-N1-N2-C3 162°; N1-N2-C3-C4 -75°; C11-C12-C13-C14 -53°; C12-C13-C14-C15 112°", "relative_energy_kj_per_mol": 0.00}
{"conformer": "2", "shape": "H20-N1-N2-C3 34°; N1-N2-C3-C4 -71°; C11-C12-C13-C14 -70°; C12-C13-C14-C15 89°", "relative_energy_kj_per_mol": 0.33}
{"conformer": "3", "shape": "H20-N1-N2-C3 31°; N1-N2-C3-C4 -70°; C11-C12-C13-C14 -70°; C12-C13-C14-C15 -96°", "relative_energy_kj_per_mol": 0.71}
{"conformer": "4", "shape": "H20-N1-N2-C3 -89°; N1-N2-C3-C4 -146°; C11-C12-C13-C14 -58°; C12-C13-C14-C15 -98°", "relative_energy_kj_per_mol": 2.35}

NN[C@@H]1CCCC[C@H]2CCC[C@]21Cc1cnccn1

{"conformer": "1", "shape": "H20-N1-N2-C3 27°; N1-N2-C3-C4 -159°; C11-C12-C13-C14 -173°; C12-C13-C14-C15 -101°", "relative_energy_kj_per_mol": 0.00}
{"conformer": "2", "shape": "H20-N1-N2-C3 33°; N1-N2-C3-C4 -72°; C11-C12-C13-C14 63°; C12-C13-C14-C15 -92°; hydrogen bond N2-H···N19 2.24 Å", "relative_energy_kj_per_mol": 1.23}
{"conformer": "3", "shape": "H20-N1-N2-C3 32°; N1-N2-C3-C4 -67°; C11-C12-C13-C14 -180°; C12-C13-C14-C15 -108°", "relative_energy_kj_per_mol": 4.88}
{"conformer": "4", "shape": "H20-N1-N2-C3 29°; N1-N2-C3-C4 -139°; C11-C12-C13-C14 -46°; C12-C13-C14-C15 94°", "relative_energy_kj_per_mol": 5.90}
{"conformer": "5", "shape": "H20-N1-N2-C3 154°; N1-N2-C3-C4 -67°; C11-C12-C13-C14 55°; C12-C13-C14-C15 102°", "relative_energy_kj_per_mol": 10.10}

NN[C@@H]1CCCC[C@@H]2CSCC[C@@H]21

{"conformer": "1", "shape": "H14-N1-N2-C3 -32°; N1-N2-C3-C4 -168°; C7 on C8 axial; C3 on C13 equatorial", "relative_energy_kj_per_mol": 0.00}
{"conformer": "2", "shape": "H14-N1-N2-C3 155°; N1-N2-C3-C4 -67°; C7 on C8 axial; C3 on C13 equatorial", "relative_energy_kj_per_mol": 1.00}
{"conformer": "3", "shape": "H14-N1-N2-C3 154°; N1-N2-C3-C4 -69°; C7 on C8 axial; C3 on C13 equatorial", "relative_energy_kj_per_mol": 5.07}
{"conformer": "4", "shape": "H14-N1-N2-C3 150°; N1-N2-C3-C4 -177°; C7 on C8 axial; C3 on C13 equatorial", "relative_energy_kj_per_mol": 5.41}
{"conformer": "5", "shape": "H14-N1-N2-C3 -29°; N1-N2-C3-C4 -66°; C7 on C8 equatorial; C3 on C13 axial", "relative_energy_kj_per_mol": 7.55}